# Calculated conformers (gas phase, atoms numbered as in the SMILES, hydrogens last, ±0.4 kJ/mol)

## NS(=O)(=O)C#C/C(=N/O)c1cnc([N+](=O)[O-])c(NO)c1O

conformer	shape	relative energy (kJ/mol)
1	H22-N1-S2-O3 -43°; C7-N8-O9-H24 -177°; C6-C7-C10-C11 -39°; N12-C13-N14-O15 -132°; C13-C17-N18-O19 43°; hydrogen bond O19-H···O15 2.20 Å; hydrogen bond O21-H···O9 1.76 Å	0.00
2	H22-N1-S2-O3 136°; C7-N8-O9-H24 177°; C6-C7-C10-C11 40°; N12-C13-N14-O15 -131°; C13-C17-N18-O19 43°; hydrogen bond O19-H···O15 2.20 Å; hydrogen bond O21-H···O9 1.75 Å	0.38
3	H22-N1-S2-O3 -178°; C7-N8-O9-H24 177°; C6-C7-C10-C11 38°; N12-C13-N14-O15 -46°; C13-C17-N18-O19 -43°; hydrogen bond O19-H···O16 2.18 Å; hydrogen bond O21-H···O9 1.75 Å	1.12
4	H22-N1-S2-O3 135°; C7-N8-O9-H24 -178°; C6-C7-C10-C11 -38°; N12-C13-N14-O15 -132°; C13-C17-N18-O19 43°; hydrogen bond O19-H···O15 2.20 Å; hydrogen bond O21-H···O9 1.75 Å	1.46
5	H22-N1-S2-O3 -46°; C7-N8-O9-H24 179°; C6-C7-C10-C11 -124°; N12-C13-N14-O15 -13°; C13-C17-N18-O19 143°; hydrogen bond N18-H···O16 1.86 Å; hydrogen bond O21-H···O19 1.78 Å	2.25

## NS(=O)(=O)C#C[C@]12O[C@H]3CCO[C@H]3C[C@@H]1[C@@H](C(=O)c1cnc[nH]1)O2

conformer	shape	relative energy (kJ/mol)
1	H25-N1-S2-O3 46°; C15-C16-C17-O18 -101°; C16-C17-C19-C20 4°; C6 on C7 axial; O24 on C7 equatorial; C10 on C9 equatorial; O12 on C13 axial; C16 on C15 equatorial	0.00
2	H25-N1-S2-O3 -133°; C15-C16-C17-O18 -102°; C16-C17-C19-C20 3°; C6 on C7 axial; O24 on C7 equatorial; C10 on C9 equatorial; O12 on C13 axial; C16 on C15 equatorial	3.26
3	H25-N1-S2-O3 -45°; C15-C16-C17-O18 -94°; C16-C17-C19-C20 -173°; C6 on C7 axial; O24 on C7 equatorial; C10 on C9 equatorial; O12 on C13 axial; C16 on C15 equatorial; hydrogen bond N23-H···O24 2.04 Å	4.31
4	H25-N1-S2-O3 -4°; C15-C16-C17-O18 -100°; C16-C17-C19-C20 3°; C6 on C7 axial; O24 on C7 equatorial; C10 on C9 equatorial; O12 on C13 axial; C16 on C15 equatorial	5.77

## NS(=O)(=O)C#Cc1cncnn1

conformer	shape	relative energy (kJ/mol)
1	H13-N1-S2-O3 179°	0.00
2	H13-N1-S2-O3 136°	2.97

16
NS(=O)(=O)C#Cc1cncnn1 conformer 1, 0.00 kJ/mol
N -3.653 -1.023 -0.102
S -2.370 -1.985 -0.300
O -2.383 -2.431 -1.645
O -2.334 -2.870 0.806
C -1.005 -0.951 -0.141
C -0.060 -0.206 -0.029
C 1.087 0.637 0.092
C 2.384 0.117 -0.020
N 3.433 0.909 0.091
C 3.140 2.195 0.312
N 1.928 2.733 0.428
N 0.872 1.937 0.314
H -3.759 -0.650 0.829
H -3.796 -0.359 -0.848
H 2.549 -0.937 -0.198
H 3.966 2.884 0.412

16
NS(=O)(=O)C#Cc1cncnn1 conformer 2, 2.97 kJ/mol
N -3.262 -1.522 0.916
S -1.869 -2.290 0.611
O -2.021 -3.029 -0.592
O -1.405 -2.876 1.818
C -0.804 -0.996 0.258
C -0.022 -0.110 0.008
C 0.941 0.900 -0.295
C 2.265 0.562 -0.610
N 3.148 1.503 -0.887
C 2.666 2.751 -0.836
N 1.421 3.118 -0.544
N 0.533 2.172 -0.265
H -3.553 -1.575 1.879
H -3.978 -1.693 0.228
H 2.587 -0.470 -0.633
H 3.351 3.557 -1.055